**Calculated conformers (isolated molecules, atoms numbered as in the SMILES, hydrogens last, machine-learned potential, ±0.4 kJ/mol)**

**CO[C@H](C(N)=O)[C@]1(O)C[C@@H](O)C1(C#N)C#N**

conformer,shape,energy above the lowest (kJ/mol)
1,C1-O2-C3-C4 -93°; O2-C3-C4-N5 -3°; C3-C4-N5-H21 -4°; O2-C3-C7-O8 -177°; C3-C7-O8-H23 -35°; hydrogen bond O8-H···O6 1.85 Å,0.00
2,C1-O2-C3-C4 -92°; O2-C3-C4-N5 -3°; C3-C4-N5-H21 -5°; O2-C3-C7-O8 -177°; C3-C7-O8-H23 -34°; hydrogen bond O8-H···O6 1.85 Å,6.48
3,C1-O2-C3-C4 -81°; O2-C3-C4-N5 -12°; C3-C4-N5-H21 -17°; O2-C3-C7-O8 -59°; C3-C7-O8-H23 47°; hydrogen bond O8-H···O2 2.20 Å,11.59
4,C1-O2-C3-C4 -114°; O2-C3-C4-N5 7°; C3-C4-N5-H21 -177°; O2-C3-C7-O8 -176°; C3-C7-O8-H23 -43°; hydrogen bond O8-H···O6 1.80 Å; hydrogen bond O11-H···O8 2.13 Å,12.45
5,C1-O2-C3-C4 -141°; O2-C3-C4-N5 8°; C3-C4-N5-H21 -173°; O2-C3-C7-O8 -80°; C3-C7-O8-H23 -179°; hydrogen bond O8-H···O11 2.10 Å,19.84

**CO[C@H](C(N)=O)[C@@]1(O)C[C@H](O)C1(C#N)C#N**

conformer,shape,energy above the lowest (kJ/mol)
1,C1-O2-C3-C4 -88°; O2-C3-C4-N5 -8°; C3-C4-N5-H21 -9°; O2-C3-C7-O8 -169°; C3-C7-O8-H23 -44°; hydrogen bond O8-H···O6 1.93 Å; hydrogen bond O11-H···O8 2.20 Å,0.00
2,C1-O2-C3-C4 -85°; O2-C3-C4-N5 -17°; C3-C4-N5-H21 -175°; O2-C3-C7-O8 48°; C3-C7-O8-H23 -46°; hydrogen bond O8-H···O2 2.12 Å,0.63
3,C1-O2-C3-C4 -92°; O2-C3-C4-N5 -6°; C3-C4-N5-H21 -173°; O2-C3-C7-O8 57°; C3-C7-O8-H23 -57°; hydrogen bond O11-H···O8 2.28 Å,2.28
4,C1-O2-C3-C4 -85°; O2-C3-C4-N5 -17°; C3-C4-N5-H21 -174°; O2-C3-C7-O8 48°; C3-C7-O8-H23 -47°; hydrogen bond O8-H···O2 2.13 Å,11.31

**CO[C@H](C(N)=O)[C@@]1(O)C[C@@H](O)C1(C#N)C#N**

conformer,shape,energy above the lowest (kJ/mol)
1,C1-O2-C3-C4 -131°; O2-C3-C4-N5 1°; C3-C4-N5-H21 -174°; O2-C3-C7-O8 -168°; C3-C7-O8-H23 -47°; hydrogen bond O8-H···O6 1.92 Å,0.00
2,C1-O2-C3-C4 -88°; O2-C3-C4-N5 -8°; C3-C4-N5-H21 -10°; O2-C3-C7-O8 -168°; C3-C7-O8-H23 -43°; hydrogen bond O8-H···O6 1.94 Å,1.19
3,C1-O2-C3-C4 -91°; O2-C3-C4-N5 -6°; C3-C4-N5-H21 -172°; O2-C3-C7-O8 58°; C3-C7-O8-H23 -56°,3.04

**C=CC/C=N/OC(C)=O**

conformer,shape,energy above the lowest (kJ/mol)
1,C1-C2-C3-C4 -117°; C2-C3-C4-N5 -116°; C4-N5-O6-C7 -180°; N5-O6-C7-C8 1°,0.00
2,C1-C2-C3-C4 -115°; C2-C3-C4-N5 -115°; C4-N5-O6-C7 -175°; N5-O6-C7-C8 -179°,0.43
3,C1-C2-C3-C4 14°; C2-C3-C4-N5 -117°; C4-N5-O6-C7 -179°; N5-O6-C7-C8 1°,0.83
4,C1-C2-C3-C4 14°; C2-C3-C4-N5 -117°; C4-N5-O6-C7 -179°; N5-O6-C7-C8 -180°,1.87
5,C1-C2-C3-C4 -118°; C2-C3-C4-N5 123°; C4-N5-O6-C7 177°; N5-O6-C7-C8 177°,2.93

18
C=CC/C=N/OC(C)=O conformer 1, 0.00 kJ/mol
C -0.1550 -3.7823 0.2172
C -0.5478 -2.5105 0.1970
C -0.0386 -1.4898 -0.7803
C 0.6919 -0.3904 -0.0791
N 0.2260 0.7935 -0.1259
O 1.0697 1.6541 0.6140
C 0.6541 2.9618 0.6299
C -0.6104 3.3037 -0.0977
O 1.3381 3.7379 1.2307
H -0.5499 -4.4807 0.9400
H 0.5676 -4.1577 -0.4955
H -1.2719 -2.1586 0.9228
H -0.8622 -1.0476 -1.3413
H 0.6383 -1.9718 -1.4880
H 1.5975 -0.6099 0.4803
H -0.7866 4.3649 0.0360
H -1.4423 2.7235 0.2928
H -0.5187 3.0599 -1.1528

18
C=CC/C=N/OC(C)=O conformer 2, 0.43 kJ/mol
C -1.4981 3.5817 0.4669
C -1.4676 2.3758 -0.0960
C -1.5743 1.0878 0.6698
C -0.3104 0.2972 0.5559
N -0.3367 -0.8248 -0.0449
O 0.9702 -1.3751 -0.0348
C 1.0617 -2.5321 -0.7645
C 2.4697 -3.0430 -0.6684
O 0.1644 -3.0298 -1.3732
H -1.6179 3.6981 1.5360
H -1.4112 4.4809 -0.1249
H -1.3451 2.2836 -1.1688
H -2.3923 0.4766 0.2893
H -1.7663 1.3063 1.7218
H 0.6157 0.6986 0.9606
H 2.7257 -3.2322 0.3718
H 3.1598 -2.2937 -1.0502
H 2.5528 -3.9560 -1.2464

18
C=CC/C=N/OC(C)=O conformer 3, 0.83 kJ/mol
C 0.3072 -2.6797 -1.2784
C -0.9379 -2.2289 -1.4185
C -1.3865 -0.8224 -1.1306
C -0.2547 0.1336 -0.9798
N -0.0727 0.7149 0.1379
O 1.0519 1.5676 0.0372
C 1.3496 2.2346 1.1986
C 0.4863 1.9770 2.3957
O 2.2863 2.9784 1.1685
H 1.1122 -2.0419 -0.9389
H 0.5509 -3.7090 -1.4953
H -1.7131 -2.9075 -1.7529
H -2.0233 -0.4800 -1.9504
H -1.9963 -0.7990 -0.2262
H 0.4142 0.3220 -1.8156
H 0.4898 0.9201 2.6486
H 0.8805 2.5686 3.2139
H -0.5442 2.2516 2.1863

18
C=CC/C=N/OC(C)=O conformer 4, 1.87 kJ/mol
C -2.6597 -0.9365 -1.2602
C -2.7354 0.3929 -1.2801
C -1.6524 1.3285 -0.8185
C -0.3352 0.6562 -0.6364
N 0.1851 0.6220 0.5249
O 1.4260 -0.0604 0.4459
C 2.0479 -0.1651 1.6639
C 3.3479 -0.8907 1.4724
O 1.6131 0.2556 2.6919
H -1.7825 -1.4541 -0.8960
H -3.4858 -1.5433 -1.5994
H -3.6410 0.8663 -1.6398
H -1.9378 1.8053 0.1201
H -1.5358 2.1260 -1.5571
H 0.1606 0.1967 -1.4884
H 3.9794 -0.3394 0.7791
H 3.8417 -0.9860 2.4323
H 3.1639 -1.8740 1.0454